Computed positions (Å) and forces (eV/Å, ±0.009), distorted molecules. Atoms in the order of the SMILES, hydrogens last

CC#C[C@@H]1[C@@H]2[C@@H](c3ccc(Cl)cc3)[C@H]12:

Energy above the relaxed shape: 1.62 eV

C1: at (2.76, -1.47, 3.86); force (-1.56, -2.49, 6.57)
C2: at (2.50, -0.69, 2.79); force (0.15, 2.39, -4.34)
C3: at (2.45, -0.08, 1.74); force (-0.44, 0.37, -0.37)
C4: at (2.28, 0.75, 0.52); force (1.50, 0.38, 1.56)
C5: at (0.97, 1.37, 0.21); force (-0.42, 1.05, -0.99)
C6: at (0.23, 0.08, -0.01); force (-2.72, 1.84, -2.69)
C7: at (-1.03, 0.18, -0.96); force (1.37, -4.41, 6.01)
C8: at (-2.14, -0.66, -0.61); force (0.58, 0.91, 0.39)
C9: at (-3.28, -0.61, -1.33); force (-1.75, -0.39, -2.81)
C10: at (-3.35, 0.19, -2.60); force (1.61, -0.90, 4.08)
Cl11: at (-4.76, 0.14, -3.51); force (-0.70, 0.11, -0.70)
C12: at (-2.26, 1.00, -2.81); force (-0.55, -0.15, -2.43)
C13: at (-1.09, 0.88, -2.03); force (-0.66, 3.57, -3.86)
C14: at (1.53, 0.29, -0.66); force (0.46, -0.38, 0.07)
H15: at (1.74, -1.97, 4.20); force (2.00, 0.73, -0.57)
H16: at (3.04, -0.86, 4.80); force (-0.33, -0.82, -1.47)
H17: at (3.49, -2.28, 3.81); force (0.01, 0.18, -0.54)
H18: at (3.16, 1.40, 0.38); force (-0.51, -0.41, -0.26)
H19: at (0.68, 2.41, -0.08); force (0.39, -1.16, 0.42)
H20: at (0.07, -0.50, 0.84); force (-0.02, -1.41, 1.25)
H21: at (-2.09, -1.27, 0.29); force (0.06, -0.02, -0.09)
H22: at (-4.13, -1.32, -1.12); force (0.86, 0.98, -0.10)
H23: at (-2.22, 1.60, -3.76); force (-0.07, -0.46, 1.14)
H24: at (-0.31, 1.53, -2.32); force (0.74, 0.31, -0.18)
H25: at (1.80, 0.19, -1.69); force (0.01, 0.19, -0.08)

COC/C=C\OC(F)(F)F:

Energy above the relaxed shape: 3.97 eV

C1: at (-0.09, 0.92, -2.23); force (0.46, -3.12, -1.61)
O2: at (-0.78, -0.38, -2.27); force (-0.07, -1.01, 0.07)
C3: at (-1.16, -1.01, -1.01); force (10.98, 16.48, 3.39)
C4: at (0.14, -1.29, -0.22); force (-5.80, -6.57, -10.79)
C5: at (0.64, -0.75, 0.71); force (6.58, 2.93, 11.28)
O6: at (0.04, 0.25, 1.36); force (-3.35, 2.06, 1.14)
C7: at (0.44, 0.66, 2.56); force (1.99, 2.17, -0.42)
F8: at (0.48, -0.18, 3.53); force (0.58, -2.20, 0.32)
F9: at (1.70, 1.15, 2.31); force (0.01, -0.18, 1.09)
F10: at (-0.25, 1.66, 3.09); force (-0.63, 0.42, -1.44)
H11: at (0.93, 0.78, -1.78); force (-1.02, 0.57, 0.13)
H12: at (-0.78, 1.59, -1.80); force (-0.14, 1.18, 0.79)
H13: at (0.05, 1.10, -3.32); force (-0.13, 0.26, 1.08)
H14: at (-1.79, -1.60, -1.10); force (-9.61, -9.86, -1.77)
H15: at (-1.67, 0.08, -0.38); force (0.91, -3.46, -1.28)
H16: at (0.71, -2.09, -0.65); force (0.12, -0.34, -0.04)
H17: at (1.49, -1.16, 1.38); force (-0.89, 0.66, -1.92)